Calculated conformers (isolated molecules, atoms numbered as in the SMILES, hydrogens last, ±0.1 kcal/mol):

C=CCOCOCS

conformer,shape,relative energy (kcal/mol)
1,C1-C2-C3-O4 -129°; C2-C3-O4-C5 -177°; C3-O4-C5-O6 -68°; O4-C5-O6-C7 -64°; C5-O6-C7-S8 -71°,0.00
2,C1-C2-C3-O4 7°; C2-C3-O4-C5 84°; C3-O4-C5-O6 73°; O4-C5-O6-C7 66°; C5-O6-C7-S8 72°,0.10
3,C1-C2-C3-O4 0°; C2-C3-O4-C5 -177°; C3-O4-C5-O6 68°; O4-C5-O6-C7 57°; C5-O6-C7-S8 64°,0.16
4,C1-C2-C3-O4 -125°; C2-C3-O4-C5 -177°; C3-O4-C5-O6 69°; O4-C5-O6-C7 65°; C5-O6-C7-S8 71°,0.25
5,C1-C2-C3-O4 -126°; C2-C3-O4-C5 -174°; C3-O4-C5-O6 -67°; O4-C5-O6-C7 -58°; C5-O6-C7-S8 -64°,0.32

C=CCOCOCc1ccc(C#N)cc1

conformer,shape,relative energy (kcal/mol)
1,C1-C2-C3-O4 -123°; C2-C3-O4-C5 -176°; C3-O4-C5-O6 -69°; O4-C5-O6-C7 -62°; C5-O6-C7-C8 93°,0.00
2,C1-C2-C3-O4 1°; C2-C3-O4-C5 -177°; C3-O4-C5-O6 -67°; O4-C5-O6-C7 -62°; C5-O6-C7-C8 95°,0.25
3,C1-C2-C3-O4 -122°; C2-C3-O4-C5 69°; C3-O4-C5-O6 66°; O4-C5-O6-C7 64°; C5-O6-C7-C8 174°,0.42
4,C1-C2-C3-O4 0°; C2-C3-O4-C5 -180°; C3-O4-C5-O6 66°; O4-C5-O6-C7 62°; C5-O6-C7-C8 68°,0.44
5,C1-C2-C3-O4 -125°; C2-C3-O4-C5 -172°; C3-O4-C5-O6 -66°; O4-C5-O6-C7 -63°; C5-O6-C7-C8 -172°,0.77

C=CCOCOCc1ccc(F)cc1

conformer,shape,relative energy (kcal/mol)
1,C1-C2-C3-O4 2°; C2-C3-O4-C5 -179°; C3-O4-C5-O6 -65°; O4-C5-O6-C7 -60°; C5-O6-C7-C8 -62°,0.00
2,C1-C2-C3-O4 -3°; C2-C3-O4-C5 177°; C3-O4-C5-O6 66°; O4-C5-O6-C7 64°; C5-O6-C7-C8 -104°,0.18
3,C1-C2-C3-O4 -126°; C2-C3-O4-C5 -174°; C3-O4-C5-O6 -64°; O4-C5-O6-C7 -61°; C5-O6-C7-C8 -64°,0.20
4,C1-C2-C3-O4 -124°; C2-C3-O4-C5 -164°; C3-O4-C5-O6 70°; O4-C5-O6-C7 64°; C5-O6-C7-C8 -88°,0.31
5,C1-C2-C3-O4 -125°; C2-C3-O4-C5 -177°; C3-O4-C5-O6 68°; O4-C5-O6-C7 65°; C5-O6-C7-C8 66°,0.55

C=CCOCOCc1ccco1

conformer,shape,relative energy (kcal/mol)
1,C1-C2-C3-O4 -1°; C2-C3-O4-C5 -177°; C3-O4-C5-O6 67°; O4-C5-O6-C7 62°; C5-O6-C7-C8 63°,0.00
2,C1-C2-C3-O4 2°; C2-C3-O4-C5 -177°; C3-O4-C5-O6 -66°; O4-C5-O6-C7 -63°; C5-O6-C7-C8 99°,0.34
3,C1-C2-C3-O4 -121°; C2-C3-O4-C5 -87°; C3-O4-C5-O6 -69°; O4-C5-O6-C7 -63°; C5-O6-C7-C8 -66°,1.43
4,C1-C2-C3-O4 -6°; C2-C3-O4-C5 -84°; C3-O4-C5-O6 -71°; O4-C5-O6-C7 -66°; C5-O6-C7-C8 -69°,1.58
5,C1-C2-C3-O4 -126°; C2-C3-O4-C5 -179°; C3-O4-C5-O6 66°; O4-C5-O6-C7 66°; C5-O6-C7-C8 -176°,1.77